Interaction energies of CC(C)[C@@H]1CS1 and thiophene, c1ccsc1, C···S, calculated (isolated molecules, molecules kept rigid in the shapes that they have in contact, zero with the same shapes far apart, machine-learned potential, ±0.004 eV)

distance (Å)	energy (eV)
3.33	-0.097
3.53	-0.171
3.73	-0.189
3.93	-0.179
4.13	-0.159
4.43	-0.124
4.73	-0.093
5.23	-0.057
5.73	-0.036
6.73	-0.015
7.73	-0.007
9.73	-0.002